**Reaction enthalpies from bond strengths (computed, isolated molecules, 298.15 K, bond dissociation enthalpies in kcal/mol, ±0.6 kcal/mol)**

CC(=O)OC(CCO)CCC=O + chlorine, ClCl -> hydrogen chloride, Cl + CC(=O)OC(Cl)(CCO)CCC=O: ΔH -23.8 kcal/mol
  broken: H-C in CC(=O)OC(CCO)CCC=O 100.0, Cl-Cl in chlorine, ClCl 57.8
  formed: H-Cl in hydrogen chloride, Cl 103.0, C-Cl in CC(=O)OC(Cl)(CCO)CCC=O 78.6